## Proton affinities, computed (gas phase, 298.15 K, from a machine-learned potential, ±2 kJ/mol)

### C1OC1C1CC1C1CO1

ion formed: atom, proton affinity (kJ/mol)
C1OC1C1CC1C1C[OH+]1: O, 866

### C=C(C)C1CC1N(C)C

C=C(C)C1CC1[NH+](C)C: N, 968

### C=C(C)C1CC1SC

C=C(C)C1CC1[SH+]C: S, 859